## Bond lengths and angles, calculated (gas phase, atoms numbered as in the SMILES, hydrogens last)

### C=C[C@H](Br)S/C=C/c1ccc(C)cc1

bond	length (Å)
C1=C2	1.331
C2-C3	1.486
C3-Br4	1.979
C3-S5	1.794
S5-C6	1.749
C6=C7	1.340
C7-C8	1.464
C8:C9	1.397
C9:C10	1.389
C10:C11	1.393
C11-C12	1.502
C11:C13	1.397
C13:C14	1.386
C14:C8	1.399

angle	value (degrees)
C1-C2-C3	122.5
C2-C3-Br4	108.5
C2-C3-S5	109.3
Br4-C3-S5	112.1
C3-S5-C6	100.6
S5-C6-C7	121.5
C6-C7-C8	125.8
C7-C8-C9	118.8
C7-C8-C14	123.2
C9-C8-C14	117.9
C8-C9-C10	121.1
C9-C10-C11	120.9
C10-C11-C12	121.0
C10-C11-C13	118.0

### COc1ccc(CC(=N)c2ccco2)cc1

bond	length (Å)
C1-O2	1.414
O2-C3	1.360
C3:C4	1.392
C4:C5	1.393
C5:C6	1.390
C6-C7	1.511
C7-C8	1.506
C8=N9	1.279
C8-C10	1.462
C10:C11	1.363
C11:C12	1.428
C12:C13	1.356
C13:O14	1.356
C6:C15	1.396
C15:C16	1.385
C16:C3	1.395
O14:C10	1.364

angle	value (degrees)
C1-O2-C3	116.8
O2-C3-C4	124.5
O2-C3-C16	115.8
C4-C3-C16	119.7
C3-C4-C5	119.6
C4-C5-C6	121.5
C5-C6-C7	120.7
C5-C6-C15	118.1
C7-C6-C15	121.2
C6-C7-C8	112.7
C7-C8-N9	119.4
C7-C8-C10	116.7
N9-C8-C10	124.0
C8-C10-C11	133.0

### FC(F)CSc1ccccn1

bond	length (Å)
F1-C2	1.361
C2-F3	1.358
C2-C4	1.507
C4-S5	1.797
S5-C6	1.764
C6:C7	1.401
C7:C8	1.381
C8:C9	1.394
C9:C10	1.383
C10:N11	1.341
N11:C6	1.328

angle	value (degrees)
F1-C2-F3	106.8
F1-C2-C4	108.7
F3-C2-C4	110.2
C2-C4-S5	112.8
C4-S5-C6	100.8
S5-C6-C7	117.2
S5-C6-N11	119.3
C7-C6-N11	123.4
C6-C7-C8	118.2
C7-C8-C9	119.1
C8-C9-C10	118.1
C9-C10-N11	123.7
C10-N11-C6	117.5

### COC[C@](O)(CCl)OC

bond	length (Å)
C1-O2	1.421
O2-C3	1.413
C3-C4	1.527
C4-O5	1.401
C4-C6	1.523
C6-Cl7	1.778
C4-O8	1.404
O8-C9	1.419

angle	value (degrees)
C1-O2-C3	113.8
O2-C3-C4	110.2
C3-C4-O5	109.4
C3-C4-C6	112.4
C3-C4-O8	106.0
O5-C4-C6	104.1
O5-C4-O8	111.7
C6-C4-O8	113.3
C4-C6-Cl7	112.0
C4-O8-C9	115.1

### [N-]=[N+]=NC(=O)CC(=O)NCCN

bond	length (Å)
N1=N2	1.121
N2=N3	1.256
N3-C4	1.413
C4=O5	1.211
C4-C6	1.505
C6-C7	1.526
C7=O8	1.217
C7-N9	1.353
N9-C10	1.453
C10-C11	1.519
C11-N12	1.463

angle	value (degrees)
N1-N2-N3	174.7
N2-N3-C4	111.6
N3-C4-O5	123.6
N3-C4-C6	111.7
O5-C4-C6	124.7
C4-C6-C7	112.3
C6-C7-O8	120.9
C6-C7-N9	114.8
O8-C7-N9	124.2
C7-N9-C10	120.9
N9-C10-C11	111.3
C10-C11-N12	109.5